Electron affinities of radicals (calculated, gas phase, 298.15 K, ±0.5 kcal/mol)

radical,anion,electron affinity (kcal/mol)
O=C(CC(F)F)NC1CCC[N]C1,O=C(CC(F)F)NC1CCC[N-]C1,29.4
[CH2]C(=O)NC1C=CC(CCl)C=C1,[CH2-]C(=O)NC1C=CC(CCl)C=C1,41.8
CC(C)[O],CC(C)[O-],42.9
[CH2]C(=O)NN1CCC(C(=O)O)C1,[CH2-]C(=O)NN1CCC(C(=O)O)C1,43.7
[CH2]C(=O)NCO,[CH2-]C(=O)NCO,43.8
CO[CH]C(=O)N=[N+]=[N-],CO[CH-]C(=O)N=[N+]=[N-],44.0
CC(=O)NN1CC[C](C(=O)O)C1,CC(=O)NN1CC[C-](C(=O)O)C1,45.8
CC(=O)[N]N1CCC(C(=O)O)C1,CC(=O)[N-]N1CCC(C(=O)O)C1,49.6
[NH]c1cnccc1S,[NH-]c1cnccc1S,49.9
O=C([CH]C(F)F)NC1CCCNC1,O=C([CH-]C(F)F)NC1CCCNC1,54.1
CC(=O)NC[O],CC(=O)NC[O-],58.5
[O]c1cccc2ccc(Br)cc12,[O-]c1cccc2ccc(Br)cc12,58.5
Nc1cnccc1[S],Nc1cnccc1[S-],62.4
CC(=O)[N]CO,CC(=O)[N-]CO,68.6
[CH2]S(=O)(=O)c1nc2ccc(C=O)cc2[nH]1,[CH2-]S(=O)(=O)c1nc2ccc(C=O)cc2[nH]1,70.6
CC(=O)[N]C1C=CC(CCl)C=C1,CC(=O)[N-]C1C=CC(CCl)C=C1,70.6
O=C(CC(F)F)[N]C1CCCNC1,O=C(CC(F)F)[N-]C1CCCNC1,72.8
CC(=O)NN1CCC(C([O])=O)C1,CC(=O)NN1CCC(C(=O)[O-])C1,93.6
CS(=O)(=O)C1=Nc2ccc(C=O)cc2[N]1,CS(=O)(=O)c1nc2ccc(C=O)cc2[n-]1,99.0